Reaction energies, calculated (isolated molecules, 298.15 K, from a machine-learned potential, ±3 kJ/mol):

| reaction | type | reaction enthalpy (kJ/mol) | Gibbs energy of reaction (kJ/mol) | log10 K |
| --- | --- | --- | --- | --- |
| COc1cc(C(F)(F)F)[nH]n1 + chlorine (ClCl) ⇌ COc1n[nH]c(C(F)(F)F)c1Cl + hydrogen chloride (Cl) | chlorination of the aromatic ring | -99 | -97 | 17.1 |
| N#CCNS(=O)(=O)CC1CC1 + chlorine (ClCl) ⇌ N#CCNS(=O)(=O)CC1(Cl)CC1 + hydrogen chloride (Cl) | chlorination of a saturated carbon | -109 | -106 | 18.5 |
| CNC(=O)C(N)OC + water (O) ⇌ methylamine (CN) + COC(N)C(=O)O | hydrolysis of the C(=O)-N bond | 42 | 40 | -7.1 |
| COc1ccc(CC(Cl)C(F)F)cc1 + chlorine (ClCl) ⇌ COc1ccc(CC(Cl)C(F)(F)Cl)cc1 + hydrogen chloride (Cl) | chlorination of a saturated carbon | -119 | -116 | 20.3 |
| CCC1CCCC(CC)C1 + chlorine (ClCl) ⇌ CCC1CCC(Cl)C(CC)C1 + hydrogen chloride (Cl) | chlorination of a saturated carbon | -133 | -130 | 22.8 |